## Reaction energies, computed (isolated molecules, 298.15 K, from a machine-learned potential, ±4 kJ/mol)

| reaction | type | ΔH (kJ/mol) | ΔG (kJ/mol) | log10 K |
| --- | --- | --- | --- | --- |
| CC(=O)Nc1ccc(CO)cc1 + O=C=O → CC(=O)Nc1ccc(CO)cc1C(=O)O | reverse of the loss of carbon dioxide | 5 | 52 | -9.2 |
| CC(=O)Nc1cc(Cl)c(CO)cc1C(=O)O + Cl → CC(=O)Nc1ccc(CO)cc1C(=O)O + ClCl | reverse of the chlorination of the aromatic ring | 126 | 121 | -21.3 |
| CC(=O)Nc1c(C(=O)O)cc(CO)cc1[N+](=O)[O-] + O → CC(=O)Nc1ccc(CO)cc1C(=O)O + O[N+](=O)[O-] | reverse of the nitration of the aromatic ring with nitric acid | 93 | 84 | -14.8 |
| CC(=O)O + Nc1ccc(CO)cc1C(=O)O → CC(=O)Nc1ccc(CO)cc1C(=O)O + O | reverse of the hydrolysis of the C(=O)-N bond | -1 | 5 | -0.9 |
| CN(C)C(Cl)C(=O)Nc1cccc(C2CC2)c1 + Cl → CN(C)CC(=O)Nc1cccc(C2CC2)c1 + ClCl | reverse of the chlorination of a saturated carbon | 129 | 127 | -22.3 |
| CC(C)c1cccc(NC(=O)CN(C)C)c1 → CN(C)CC(=O)Nc1cccc(C2CC2)c1 + [H][H] | reverse of the opening of the three-membered ring with hydrogen | 155 | 121 | -21.3 |
| CCN(C)C + O=CNc1cccc(C2CC2)c1 → CN(C)CC(=O)Nc1cccc(C2CC2)c1 + C | reverse of the exchange of groups with methane | -46 | -35 | 6.1 |
| CN(C)CC(=O)Nc1cccc(C2CC2)c1Cl + Cl → CN(C)CC(=O)Nc1cccc(C2CC2)c1 + ClCl | reverse of the chlorination of the aromatic ring | 124 | 121 | -21.2 |